Relaxed molecules, calculated positions (Å). Atoms in the order of the SMILES, hydrogens last

[N-]=[N+]=N/C=C/c1ccc(Cl)cc1

18
[N-]=[N+]=N/C=C/c1ccc(Cl)cc1
N -4.189 -2.941 1.948
N -3.668 -2.266 1.201
N -3.225 -1.535 0.306
C -1.896 -1.099 0.485
C -1.330 -0.297 -0.425
C 0.034 0.223 -0.361
C 0.998 -0.267 0.530
C 2.276 0.267 0.567
C 2.611 1.299 -0.303
Cl 4.210 1.959 -0.264
C 1.683 1.796 -1.204
C 0.404 1.254 -1.227
H -1.383 -1.436 1.377
H -1.936 0.011 -1.269
H 0.759 -1.085 1.196
H 3.016 -0.117 1.253
H 1.960 2.594 -1.878
H -0.322 1.641 -1.929

C#CC/C(CC=O)=N/C

18
C#CC/C(CC=O)=N/C
C -2.783 -1.989 0.403
C -2.181 -0.972 0.638
C -1.420 0.250 0.900
C -0.255 0.427 -0.046
C 0.740 -0.704 -0.099
C 1.780 -0.616 0.990
O 1.820 0.252 1.826
N -0.170 1.524 -0.680
C 0.988 1.747 -1.533
H -3.331 -2.876 0.204
H -1.028 0.216 1.921
H -2.058 1.126 0.814
H 0.232 -1.665 0.013
H 1.266 -0.743 -1.055
H 2.530 -1.426 0.983
H 1.035 1.021 -2.348
H 1.919 1.690 -0.965
H 0.916 2.739 -1.969